# Computed conformers (gas phase, atoms numbered as in the SMILES, hydrogens last, ±0.004 eV)

## CC(C)([C@H](/C=N/O)NO)[C@@H]1C[C@H]1NO

| conformer | shape | energy above the lowest (eV) |
| --- | --- | --- |
| 1 | C1-C2-C4-C5 -58°; C2-C4-C5-N6 -91°; C5-N6-O7-H23 175°; C2-C4-N8-O9 -174°; C4-N8-O9-H25 125°; hydrogen bond N8-H···O14 2.20 Å; hydrogen bond O14-H···N6 2.13 Å | 0.000 |
| 2 | C1-C2-C4-C5 -58°; C2-C4-C5-N6 109°; C5-N6-O7-H23 -178°; C2-C4-N8-O9 -178°; C4-N8-O9-H25 123°; hydrogen bond N8-H···O14 2.26 Å | 0.036 |
| 3 | C1-C2-C4-C5 59°; C2-C4-C5-N6 -112°; C5-N6-O7-H23 177°; C2-C4-N8-O9 -141°; C4-N8-O9-H25 96°; hydrogen bond N8-H···N6 2.20 Å; hydrogen bond O9-H···O14 1.96 Å | 0.095 |
| 4 | C1-C2-C4-C5 -169°; C2-C4-C5-N6 -118°; C5-N6-O7-H23 -179°; C2-C4-N8-O9 -173°; C4-N8-O9-H25 -66°; hydrogen bond N8-H···O14 2.21 Å; hydrogen bond O9-H···N6 2.13 Å | 0.099 |
| 5 | C1-C2-C4-C5 -171°; C2-C4-C5-N6 -119°; C5-N6-O7-H23 180°; C2-C4-N8-O9 -169°; C4-N8-O9-H25 -64°; hydrogen bond O9-H···N6 2.17 Å | 0.170 |

## CC(C)([C@H](/C=N/O)NO)[C@@H]1C[C@@H]1NO

| conformer | shape | energy above the lowest (eV) |
| --- | --- | --- |
| 1 | C1-C2-C4-C5 -78°; C2-C4-C5-N6 104°; C5-N6-O7-H23 -178°; C2-C4-N8-O9 -163°; C4-N8-O9-H25 -120° | 0.000 |
| 2 | C1-C2-C4-C5 -58°; C2-C4-C5-N6 129°; C5-N6-O7-H23 180°; C2-C4-N8-O9 -66°; C4-N8-O9-H25 102° | 0.005 |
| 3 | C1-C2-C4-C5 -59°; C2-C4-C5-N6 110°; C5-N6-O7-H23 -180°; C2-C4-N8-O9 86°; C4-N8-O9-H25 -109° | 0.137 |
| 4 | C1-C2-C4-C5 179°; C2-C4-C5-N6 109°; C5-N6-O7-H23 -176°; C2-C4-N8-O9 -166°; C4-N8-O9-H25 -122° | 0.138 |
| 5 | C1-C2-C4-C5 176°; C2-C4-C5-N6 121°; C5-N6-O7-H23 -180°; C2-C4-N8-O9 -166°; C4-N8-O9-H25 -121°; hydrogen bond O14-H···O7 1.99 Å | 0.157 |

## O=[N+]([O-])c1ccc(C=C=CCC2CC2)cc1

| conformer | shape | energy above the lowest (eV) |
| --- | --- | --- |
| 1 | O1-N2-C4-C5 1°; C6-C7-C8-C9 2°; C9-C10-C11-C12 110°; C10-C11-C12-C13 -152° | 0.000 |
| 2 | O1-N2-C4-C5 -179°; C6-C7-C8-C9 -179°; C9-C10-C11-C12 118°; C10-C11-C12-C13 81° | 0.011 |
| 3 | O1-N2-C4-C5 1°; C6-C7-C8-C9 -180°; C9-C10-C11-C12 124°; C10-C11-C12-C13 150° | 0.012 |
| 4 | O1-N2-C4-C5 -178°; C6-C7-C8-C9 1°; C9-C10-C11-C12 -112°; C10-C11-C12-C13 83° | 0.026 |

## C=C(C)C[C@H](C)OC(=O)Cc1ccc(C#N)cc1

| conformer | shape | energy above the lowest (eV) |
| --- | --- | --- |
| 1 | C1-C2-C4-C5 17°; C2-C4-C5-C6 -176°; C4-C5-O7-C8 -131°; C5-O7-C8-O9 -8°; O7-C8-C10-C11 -73° | 0.000 |
| 2 | C1-C2-C4-C5 13°; C2-C4-C5-C6 -175°; C4-C5-O7-C8 -133°; C5-O7-C8-O9 -7°; O7-C8-C10-C11 -76° | 0.002 |
| 3 | C1-C2-C4-C5 -105°; C2-C4-C5-C6 180°; C4-C5-O7-C8 -97°; C5-O7-C8-O9 -8°; O7-C8-C10-C11 -179° | 0.004 |
| 4 | C1-C2-C4-C5 79°; C2-C4-C5-C6 179°; C4-C5-O7-C8 -149°; C5-O7-C8-O9 -4°; O7-C8-C10-C11 -64° | 0.019 |

## C[C@]12CC[C@H](CO)O[C@@H]1C[C@H]2B(O)O

| conformer | shape | energy above the lowest (eV) |
| --- | --- | --- |
| 1 | C4-C5-C6-O7 -66°; C5-C6-O7-H25 -53°; C10-C11-B12-O13 -5°; C11-B12-O13-H30 -2°; C11-B12-O14-H31 -180°; C1 on C2 axial; C11 on C2 equatorial; C6 on C5 equatorial; C10 on C9 equatorial | 0.000 |
| 2 | C4-C5-C6-O7 -65°; C5-C6-O7-H25 -55°; C10-C11-B12-O13 -13°; C11-B12-O13-H30 -1°; C11-B12-O14-H31 -2°; C1 on C2 axial; C11 on C2 equatorial; C6 on C5 equatorial; C10 on C9 equatorial | 0.077 |
| 3 | C4-C5-C6-O7 177°; C5-C6-O7-H25 49°; C10-C11-B12-O13 159°; C11-B12-O13-H30 -3°; C11-B12-O14-H31 0°; C1 on C2 axial; C11 on C2 equatorial; C6 on C5 equatorial; C10 on C9 equatorial | 0.081 |
| 4 | C4-C5-C6-O7 178°; C5-C6-O7-H25 47°; C10-C11-B12-O13 -174°; C11-B12-O13-H30 -178°; C11-B12-O14-H31 179°; C1 on C2 axial; C11 on C2 equatorial; C6 on C5 equatorial; C10 on C9 equatorial; hydrogen bond O7-H···O8 2.24 Å | 0.099 |

## C[C@]12CC[C@H](CO)O[C@@H]1C[C@@H]2B(O)O

| conformer | shape | energy above the lowest (eV) |
| --- | --- | --- |
| 1 | C4-C5-C6-O7 -65°; C5-C6-O7-H25 -55°; C10-C11-B12-O13 10°; C11-B12-O13-H30 1°; C11-B12-O14-H31 -1°; C1 on C2 axial; C11 on C2 equatorial; C6 on C5 equatorial; C10 on C9 equatorial | 0.000 |
| 2 | C4-C5-C6-O7 61°; C5-C6-O7-H25 176°; C10-C11-B12-O13 -2°; C11-B12-O13-H30 -178°; C11-B12-O14-H31 -2°; C1 on C2 axial; C11 on C2 equatorial; C6 on C5 equatorial; C10 on C9 equatorial | 0.024 |
| 3 | C4-C5-C6-O7 178°; C5-C6-O7-H25 48°; C10-C11-B12-O13 -1°; C11-B12-O13-H30 -179°; C11-B12-O14-H31 179°; C1 on C2 axial; C11 on C2 equatorial; C6 on C5 equatorial; C10 on C9 equatorial; hydrogen bond O7-H···O8 2.25 Å | 0.028 |
| 4 | C4-C5-C6-O7 -66°; C5-C6-O7-H25 -53°; C10-C11-B12-O13 -179°; C11-B12-O13-H30 179°; C11-B12-O14-H31 -179°; C1 on C2 axial; C11 on C2 equatorial; C6 on C5 equatorial; C10 on C9 equatorial | 0.030 |